Isomers of C11H16ClN7O (calculated, gas phase, 298.15 K, ±4 kJ/mol)

isomer: ΔH relative to the lowest isomer listed (kJ/mol)
N#Cc1cnc(OCN[C@@H]2CN[C@H](NN)C2)c(CCl)n1: 0
O=C(/N=N/[C@@H]1NCN[C@H]2CCNC[C@@H]21)c1cn[nH]c1Cl: 59